Calculated reaction thermochemistry (isolated molecules, 298.15 K, ±0.7 kcal/mol)

| reaction | type | ΔH (kcal/mol) | ΔG (kcal/mol) | log10 K |
| --- | --- | --- | --- | --- |
| C=Cc1cc2cccc(S)c2[nH]1 + Br (hydrogen bromide) -> Sc1cccc2cc(CCBr)[nH]c12 | addition of hydrogen bromide to the C=C bond | -13.9 | -2.8 | 2.1 |